Enthalpies of homolysis of COc1ccsn1, computed (gas phase, 298.15 K, machine-learned potential, ±0.4 kcal/mol)

bond	radicals formed	enthalpy of homolysis (kcal/mol)
C-H	COc1[c]csn1 + hydrogen atom ([H])	117.6
C-H	COc1c[c]sn1 + hydrogen atom ([H])	116.8
C-O	methoxy radical (C[O]) + [c]1ccsn1	105.2
C-H	[CH2]Oc1ccsn1 + hydrogen atom ([H])	98.9
C-O	methyl radical ([CH3]) + [O]c1ccsn1	69.3